## Enthalpies of homolysis (calculated, isolated molecules, 298.15 K, some bonds left out, ±0.5 kcal/mol)

### FC(F)Cn1ccnc1

bond	radicals formed	enthalpy of homolysis (kcal/mol)
C-F	[F] (fluorine atom) + F[CH]Cn1ccnc1	120.9
C-C	F[CH]F + [CH2]n1ccnc1	87.5
C-N	[CH2]C(F)F + C1=CN=C[N]1	81.2
C-H	F[C](F)Cn1ccnc1 + [H] (hydrogen atom)	102.5
C-H	FC(F)[CH]n1ccnc1 + [H] (hydrogen atom)	96.2
C-H	FC(F)Cn1[c]cnc1 + [H] (hydrogen atom)	120.2
C-H	FC(F)Cn1c[c]nc1 + [H] (hydrogen atom)	117.5
C-H	FC(F)Cn1[c]ncc1 + [H] (hydrogen atom)	116.8

### CC(C)CC(=O)NCF

bond	radicals formed	enthalpy of homolysis (kcal/mol)
C-C	[CH3] (methyl radical) + C[CH]CC(=O)NCF	88.3
C-C	C[CH]C (isopropyl radical) + [CH2]C(=O)NCF	83.9
C-C	[CH2]C(C)C + O=[C]NCF	88.0
C-N	CC(C)C[C]=O + [NH]CF	94.6
C-N	CC(C)CC([NH])=O + [CH2]F	100.0
C-F	[CH2]NC(=O)CC(C)C + [F] (fluorine atom)	108.2
C-H	[CH2]C(C)CC(=O)NCF + [H] (hydrogen atom)	102.3
C-H	C[C](C)CC(=O)NCF + [H] (hydrogen atom)	95.8
C-H	CC(C)[CH]C(=O)NCF + [H] (hydrogen atom)	94.7
N-H	CC(C)CC(=O)[N]CF + [H] (hydrogen atom)	108.7
C-H	CC(C)CC(=O)N[CH]F + [H] (hydrogen atom)	97.8

### CCN=CCC(=O)O

bond	radicals formed	enthalpy of homolysis (kcal/mol)
C-C	[CH3] (methyl radical) + [CH2]N=CCC(=O)O	80.1
C-N	[CH2]C (ethyl radical) + [N]=CCC(=O)O	77.4
C-C	[CH]=NCC + [CH2]C(=O)O	86.8
C-C	[CH2]C=NCC + O=[C]O	82.3
C-O	CCN=CC[C]=O + [OH] (hydroxyl radical)	110.7
C-H	[CH2]CN=CCC(=O)O + [H] (hydrogen atom)	102.6
C-H	C[CH]N=CCC(=O)O + [H] (hydrogen atom)	86.8
C-H	CCN=[C]CC(=O)O + [H] (hydrogen atom)	98.6
C-H	CCN=C[CH]C(=O)O + [H] (hydrogen atom)	86.3
O-H	CCN=CCC([O])=O + [H] (hydrogen atom)	111.6

### NCOC(=O)C(O)Cl

bond	radicals formed	enthalpy of homolysis (kcal/mol)
C-N	[NH2] (amino radical) + [CH2]OC(=O)C(O)Cl	92.0
C-O	NC[O] + O=[C]C(O)Cl	102.4
C-C	NCO[C]=O + O[CH]Cl	87.1
C-O	NCOC(=O)[CH]Cl + [OH] (hydroxyl radical)	91.3
C-Cl	NCOC(=O)[CH]O + [Cl] (chlorine atom)	69.9
N-H	[NH]COC(=O)C(O)Cl + [H] (hydrogen atom)	104.3
C-H	N[CH]OC(=O)C(O)Cl + [H] (hydrogen atom)	97.4
C-H	NCOC(=O)[C](O)Cl + [H] (hydrogen atom)	89.9
O-H	NCOC(=O)C([O])Cl + [H] (hydrogen atom)	110.4

### CP(C)c1ncno1

bond	radicals formed	enthalpy of homolysis (kcal/mol)
C-P	[CH3] (methyl radical) + C[P]c1ncno1	72.4
C-P	C[P]C + [c]1ncno1	94.6
C-H	[CH2]P(C)c1ncno1 + [H] (hydrogen atom)	98.9
C-H	CP(C)c1n[c]no1 + [H] (hydrogen atom)	118.5

### O=[N+]([O-])OCC1CC1

bond	radicals formed	enthalpy of homolysis (kcal/mol)
C-O	[O][N+](=O)[O-] + [CH2]C1CC1	80.8
C-C	[CH2]O[N+](=O)[O-] + [CH]1CC1	99.6
C-H	O=[N+]([O-])OC[C]1CC1 + [H] (hydrogen atom)	108.1
C-H	O=[N+]([O-])OCC1[CH]C1 + [H] (hydrogen atom)	109.1
N-O	O=[N+][O-] + [O]CC1CC1	41.3